**Bond strengths (calculated, isolated molecules, 298.15 K, from a machine-learned potential, ±0.02 eV)**

**O=C(O)N1CC([N+](=O)[O-])CC1=O**

| bond | radicals formed | bond dissociation enthalpy (eV) |
| --- | --- | --- |
| C-N | O=C(O)N1C[CH]CC1=O + O=[N+][O-] | 2.448 |
| C-H | O=C(O)N1[CH]C([N+](=O)[O-])CC1=O + [H] | 4.103 |
| C-H | O=C(O)N1C[C]([N+](=O)[O-])CC1=O + [H] | 4.114 |
| C-H | O=C(O)N1CC([N+](=O)[O-])[CH]C1=O + [H] | 4.198 |
| C-N | O=[C]O + O=C1CC([N+](=O)[O-])C[N]1 | 4.577 |
| C-O | O=[C]N1CC([N+](=O)[O-])CC1=O + [OH] | 4.947 |
| O-H | [O]C(=O)N1CC([N+](=O)[O-])CC1=O + [H] | 5.023 |

**NC(=S)NO**

| bond | radicals formed | bond dissociation enthalpy (eV) |
| --- | --- | --- |
| N-O | [NH]C(N)=S + [OH] | 2.447 |
| O-H | NC(=S)N[O] + [H] | 3.172 |
| C-N | N[C]=S + [NH]O | 3.242 |
| N-H | NC(=S)[N]O + [H] | 3.447 |
| C-N | [NH2] + ON[C]=S | 4.044 |
| N-H | [NH]C(=S)NO + [H] | 4.288 |

**O=C(Cc1ccco1)C1CCC2CCNCC2C1**

| bond | radicals formed | bond dissociation enthalpy (eV) |
| --- | --- | --- |
| C-C | O=[C]C1CCC2CCNCC2C1 + [CH2]c1ccco1 | 2.941 |
| C-H | O=C([CH]c1ccco1)C1CCC2CCNCC2C1 + [H] | 3.536 |
| C-C | O=[C]Cc1ccco1 + [CH]1CCC2CCNCC2C1 | 3.652 |
| C-H | O=C(Cc1ccco1)[C]1CCC2CCNCC2C1 + [H] | 3.796 |
| C-H | O=C(Cc1ccco1)C1CCC2C[CH]NCC2C1 + [H] | 3.990 |
| C-H | O=C(Cc1ccco1)C1CCC2CCN[CH]C2C1 + [H] | 3.992 |
| N-H | O=C(Cc1ccco1)C1CCC2CC[N]CC2C1 + [H] | 4.120 |
| C-H | O=C(Cc1ccco1)C1CC[C]2CCNCC2C1 + [H] | 4.217 |
| C-H | O=C(Cc1ccco1)C1CCC2CCNC[C]2C1 + [H] | 4.271 |
| C-H | O=C(Cc1ccco1)C1[CH]C2CNCCC2CC1 + [H] | 4.282 |
| C-H | O=C(Cc1ccco1)C1C[CH]C2CCNCC2C1 + [H] | 4.286 |
| C-H | O=C(Cc1ccco1)C1[CH]CC2CCNCC2C1 + [H] | 4.297 |
| C-H | O=C(Cc1ccco1)C1CCC2[CH]CNCC2C1 + [H] | 4.342 |
| C-C | [CH2]C(=O)C1CCC2CCNCC2C1 + [c]1ccco1 | 4.626 |
| C-H | O=C(Cc1cc[c]o1)C1CCC2CCNCC2C1 + [H] | 5.200 |
| C-H | O=C(Cc1c[c]co1)C1CCC2CCNCC2C1 + [H] | 5.202 |
| C-H | O=C(Cc1[c]cco1)C1CCC2CCNCC2C1 + [H] | 5.238 |

**O=C(O)C=CC(F)(F)F**

| bond | radicals formed | bond dissociation enthalpy (eV) |
| --- | --- | --- |
| C-C | O=[C]O + [CH]=CC(F)(F)F | 4.513 |
| C-O | O=[C]C=CC(F)(F)F + [OH] | 4.633 |
| C-C | [CH]=CC(=O)O + F[C](F)F | 4.699 |
| C-F | O=C(O)C=C[C](F)F + [F] | 4.787 |
| O-H | [O]C(=O)C=CC(F)(F)F + [H] | 4.819 |
| C-H | O=C(O)[C]=CC(F)(F)F + [H] | 4.963 |
| C-H | O=C(O)C=[C]C(F)(F)F + [H] | 5.009 |

**COc1ccc(CC(C)OC(=O)CC(N)=O)cc1**

| bond | radicals formed | bond dissociation enthalpy (eV) |
| --- | --- | --- |
| C-O | [CH3] + CC(Cc1ccc([O])cc1)OC(=O)CC(N)=O | 2.819 |
| C-C | [CH2]c1ccc(OC)cc1 + C[CH]OC(=O)CC(N)=O | 3.494 |
| C-C | [CH2]C(=O)OC(C)Cc1ccc(OC)cc1 + N[C]=O | 3.776 |
| C-H | COc1ccc([CH]C(C)OC(=O)CC(N)=O)cc1 + [H] | 4.008 |
| C-C | COc1ccc(CC(C)O[C]=O)cc1 + [CH2]C(N)=O | 4.042 |
| C-C | COc1ccc(C[CH]OC(=O)CC(N)=O)cc1 + [CH3] | 4.062 |
| C-H | COc1ccc(CC(C)OC(=O)[CH]C(N)=O)cc1 + [H] | 4.104 |
| C-O | C[CH]Cc1ccc(OC)cc1 + NC(=O)CC([O])=O | 4.214 |
| C-H | [CH2]Oc1ccc(CC(C)OC(=O)CC(N)=O)cc1 + [H] | 4.224 |
| C-H | COc1ccc(C[C](C)OC(=O)CC(N)=O)cc1 + [H] | 4.352 |
| C-O | C[O] + CC(Cc1cc[c]cc1)OC(=O)CC(N)=O | 4.471 |
| C-H | [CH2]C(Cc1ccc(OC)cc1)OC(=O)CC(N)=O + [H] | 4.482 |
| C-N | COc1ccc(CC(C)OC(=O)C[C]=O)cc1 + [NH2] | 4.521 |
| C-O | COc1ccc(CC(C)[O])cc1 + NC(=O)C[C]=O | 4.584 |
| C-C | COc1cc[c]cc1 + [CH2]C(C)OC(=O)CC(N)=O | 4.685 |
| C-H | COc1c[c]c(CC(C)OC(=O)CC(N)=O)cc1 + [H] | 4.880 |
| C-H | COc1[c]cc(CC(C)OC(=O)CC(N)=O)cc1 + [H] | 4.909 |
| N-H | COc1ccc(CC(C)OC(=O)CC([NH])=O)cc1 + [H] | 4.982 |

**C=C(O)CC(N)=O**

| bond | radicals formed | bond dissociation enthalpy (eV) |
| --- | --- | --- |
| C-C | [CH2]C(=C)O + N[C]=O | 3.344 |
| C-H | C=C(O)[CH]C(N)=O + [H] | 3.450 |
| O-H | C=C([O])CC(N)=O + [H] | 3.711 |
| C-C | C=[C]O + [CH2]C(N)=O | 4.359 |
| C-N | C=C(O)C[C]=O + [NH2] | 4.414 |
| C-O | C=[C]CC(N)=O + [OH] | 4.839 |
| N-H | C=C(O)CC([NH])=O + [H] | 4.961 |
| C-H | [CH]=C(O)CC(N)=O + [H] | 4.992 |